## Calculated deprotonation enthalpies of CS(=O)(=O)c1cc(CN)[nH]n1 (gas phase, 298.15 K, from a machine-learned potential, ±2 kJ/mol)

ion formed: atom | deprotonation enthalpy (kJ/mol)
- CS(=O)(=O)c1cc(CN)[n-]n1: N | 1395
- [CH2-]S(=O)(=O)c1cc(CN)[nH]n1: C | 1543
- CS(=O)(=O)c1cc(C[NH-])[nH]n1: N | 1545